Computed conformers (gas phase, atoms numbered as in the SMILES, hydrogens last, ±0.4 kJ/mol)

**NC[P@](C/C=N\O)c1cc(Br)c2occ(OC(F)(F)F)c2c1**

conformer,shape,energy above the lowest (kJ/mol)
1,H23-N1-C2-P3 56°; N1-C2-P3-C4 175°; C2-P3-C4-C5 -51°; P3-C4-C5-N6 -96°; C5-N6-O7-H30 -179°,0.0
2,H23-N1-C2-P3 -168°; N1-C2-P3-C4 53°; C2-P3-C4-C5 -166°; P3-C4-C5-N6 -90°; C5-N6-O7-H30 -180°,2.5
3,H23-N1-C2-P3 -178°; N1-C2-P3-C4 44°; C2-P3-C4-C5 64°; P3-C4-C5-N6 90°; C5-N6-O7-H30 179°,3.0
4,H23-N1-C2-P3 -171°; N1-C2-P3-C4 53°; C2-P3-C4-C5 -169°; P3-C4-C5-N6 -89°; C5-N6-O7-H30 -179°,3.1
5,H23-N1-C2-P3 -178°; N1-C2-P3-C4 177°; C2-P3-C4-C5 73°; P3-C4-C5-N6 -103°; C5-N6-O7-H30 -177°,5.5

**COC[C@H](F)C[N+](=O)[O-]**

conformer,shape,energy above the lowest (kJ/mol)
1,C1-O2-C3-C4 178°; O2-C3-C4-F5 -179°; C3-C4-C6-N7 -175°; C4-C6-N7-O8 -135°,0.0
2,C1-O2-C3-C4 -180°; O2-C3-C4-F5 75°; C3-C4-C6-N7 -63°; C4-C6-N7-O8 -24°,1.7
3,C1-O2-C3-C4 -80°; O2-C3-C4-F5 76°; C3-C4-C6-N7 -174°; C4-C6-N7-O8 51°,2.5
4,C1-O2-C3-C4 -88°; O2-C3-C4-F5 71°; C3-C4-C6-N7 -69°; C4-C6-N7-O8 -18°,5.8
5,C1-O2-C3-C4 177°; O2-C3-C4-F5 -72°; C3-C4-C6-N7 -69°; C4-C6-N7-O8 112°,7.5

**NC[C@H](O)[C@H](O)CCF**

conformer,shape,energy above the lowest (kJ/mol)
1,H10-N1-C2-C3 -81°; N1-C2-C3-O4 -52°; C2-C3-O4-H15 35°; C2-C3-C5-O6 -58°; C3-C5-O6-H17 -167°; hydrogen bond O4-H···N1 2.12 Å,0.0
2,H10-N1-C2-C3 -74°; N1-C2-C3-O4 63°; C2-C3-O4-H15 -98°; C2-C3-C5-O6 71°; C3-C5-O6-H17 -53°; hydrogen bond O4-H···O6 2.13 Å; hydrogen bond O6-H···N1 1.96 Å,0.1
3,H10-N1-C2-C3 -80°; N1-C2-C3-O4 -53°; C2-C3-O4-H15 36°; C2-C3-C5-O6 -64°; C3-C5-O6-H17 -81°; hydrogen bond O4-H···N1 2.14 Å,1.4
4,H10-N1-C2-C3 74°; N1-C2-C3-O4 44°; C2-C3-O4-H15 -21°; C2-C3-C5-O6 65°; C3-C5-O6-H17 53°; hydrogen bond O4-H···N1 2.03 Å,4.7
5,H10-N1-C2-C3 76°; N1-C2-C3-O4 -176°; C2-C3-O4-H15 172°; C2-C3-C5-O6 -67°; C3-C5-O6-H17 44°; hydrogen bond O6-H···N1 1.91 Å,8.7

**CS[C@H]1CC[C@@H](c2ccco2)C1**

conformer,shape,energy above the lowest (kJ/mol)
1,C1-S2-C3-C4 66°; C5-C6-C7-C8 -128°,0.0
2,C1-S2-C3-C4 68°; C5-C6-C7-C8 -1°,0.2
3,C1-S2-C3-C4 180°; C5-C6-C7-C8 -126°,0.3
4,C1-S2-C3-C4 -55°; C5-C6-C7-C8 -123°,0.6
5,C1-S2-C3-C4 -56°; C5-C6-C7-C8 -116°,1.7

**Cc1ncc([C@H](Cn2ncnn2)OCCS(N)(=O)=O)o1**

conformer,shape,energy above the lowest (kJ/mol)
1,C4-C5-C6-C7 -121°; C5-C6-C7-N8 64°; C6-C7-N8-N9 67°; C5-C6-O13-C14 -154°; C6-O13-C14-C15 -162°; hydrogen bond N17-H···O13 2.21 Å,0.0
2,C4-C5-C6-C7 -123°; C5-C6-C7-N8 57°; C6-C7-N8-N9 67°; C5-C6-O13-C14 -67°; C6-O13-C14-C15 178°,3.4
3,C4-C5-C6-C7 -130°; C5-C6-C7-N8 176°; C6-C7-N8-N9 -56°; C5-C6-O13-C14 -83°; C6-O13-C14-C15 -84°,3.9
4,C4-C5-C6-C7 -123°; C5-C6-C7-N8 57°; C6-C7-N8-N9 67°; C5-C6-O13-C14 -67°; C6-O13-C14-C15 -172°,5.1

**N#Cc1cccc(CCCN)c1**

conformer,shape,energy above the lowest (kJ/mol)
1,C6-C7-C8-C9 -82°; C7-C8-C9-C10 -60°; C8-C9-C10-N11 -58°; C9-C10-N11-H22 175°,0.0
2,C6-C7-C8-C9 -97°; C7-C8-C9-C10 60°; C8-C9-C10-N11 58°; C9-C10-N11-H22 66°,0.3
3,C6-C7-C8-C9 -87°; C7-C8-C9-C10 177°; C8-C9-C10-N11 -65°; C9-C10-N11-H22 171°,3.7
4,C6-C7-C8-C9 -92°; C7-C8-C9-C10 -178°; C8-C9-C10-N11 64°; C9-C10-N11-H22 71°,3.8
5,C6-C7-C8-C9 -85°; C7-C8-C9-C10 -179°; C8-C9-C10-N11 -178°; C9-C10-N11-H22 178°,5.6